Conformers (calculated, isolated molecules, atoms numbered as in the SMILES, hydrogens last, from a machine-learned potential, ±0.4 kJ/mol)

**C[C@H](CCC#N)OC(=O)Cc1ccco1**

conformer: shape, relative energy (kJ/mol)
- 1: C1-C2-C3-C4 -174°; C2-C3-C4-C5 -60°; C1-C2-O7-C8 -84°; C2-O7-C8-O9 10°; O7-C8-C10-C11 52°, 0.0
- 2: C1-C2-C3-C4 -180°; C2-C3-C4-C5 77°; C1-C2-O7-C8 -140°; C2-O7-C8-O9 -2°; O7-C8-C10-C11 -41°, 2.2
- 3: C1-C2-C3-C4 -179°; C2-C3-C4-C5 -178°; C1-C2-O7-C8 -87°; C2-O7-C8-O9 5°; O7-C8-C10-C11 68°, 2.8
- 4: C1-C2-C3-C4 -66°; C2-C3-C4-C5 -74°; C1-C2-O7-C8 -158°; C2-O7-C8-O9 3°; O7-C8-C10-C11 -26°, 3.8
- 5: C1-C2-C3-C4 -179°; C2-C3-C4-C5 -179°; C1-C2-O7-C8 -136°; C2-O7-C8-O9 3°; O7-C8-C10-C11 101°, 4.3

**CSc1nc(P(C)C)ccc1CCCc1cccnn1**

- 1: C1-S2-C3-N4 3°; N4-C5-P6-C7 -57°; C10-C11-C12-C13 67°; C11-C12-C13-C14 55°; C12-C13-C14-C15 -79°, 0.0
- 2: C1-S2-C3-N4 -4°; N4-C5-P6-C7 56°; C10-C11-C12-C13 -102°; C11-C12-C13-C14 67°; C12-C13-C14-C15 -66°, 0.0
- 3: C1-S2-C3-N4 -5°; N4-C5-P6-C7 -22°; C10-C11-C12-C13 -104°; C11-C12-C13-C14 70°; C12-C13-C14-C15 -66°, 3.0
- 4: C1-S2-C3-N4 11°; N4-C5-P6-C7 128°; C10-C11-C12-C13 -108°; C11-C12-C13-C14 48°; C12-C13-C14-C15 -80°, 4.0
- 5: C1-S2-C3-N4 -3°; N4-C5-P6-C7 -40°; C10-C11-C12-C13 -104°; C11-C12-C13-C14 47°; C12-C13-C14-C15 57°, 10.8

**CC(C)(C)CC(=O)c1cccs1**

- 1: C1-C2-C5-C6 -177°; C2-C5-C6-O7 -79°; C5-C6-C8-C9 4°, 0.0
- 2: C1-C2-C5-C6 -61°; C2-C5-C6-O7 0°; C5-C6-C8-C9 0°, 1.1
- 3: C1-C2-C5-C6 -66°; C2-C5-C6-O7 75°; C5-C6-C8-C9 176°, 2.5
- 4: C1-C2-C5-C6 -62°; C2-C5-C6-O7 1°; C5-C6-C8-C9 178°, 3.9

**CC(=O)CC(=O)Nc1cccc(C2CC2)c1**

- 1: C1-C2-C4-C5 -144°; C2-C4-C5-O6 150°; C4-C5-N7-C8 -179°; C5-N7-C8-C9 -177°; C11-C12-C13-C14 -145°; hydrogen bond N7-H···O3 1.92 Å, 0.0
- 2: C1-C2-C4-C5 -156°; C2-C4-C5-O6 159°; C4-C5-N7-C8 -179°; C5-N7-C8-C9 -175°; C11-C12-C13-C14 -34°; hydrogen bond N7-H···O3 1.89 Å, 1.7
- 3: C1-C2-C4-C5 -176°; C2-C4-C5-O6 175°; C4-C5-N7-C8 -179°; C5-N7-C8-C9 1°; C11-C12-C13-C14 35°; hydrogen bond N7-H···O3 1.87 Å, 2.8
- 4: C1-C2-C4-C5 152°; C2-C4-C5-O6 -156°; C4-C5-N7-C8 178°; C5-N7-C8-C9 -3°; C11-C12-C13-C14 125°; hydrogen bond N7-H···O3 1.89 Å, 6.0
- 5: C1-C2-C4-C5 -143°; C2-C4-C5-O6 148°; C4-C5-N7-C8 -179°; C5-N7-C8-C9 4°; C11-C12-C13-C14 53°; hydrogen bond N7-H···O3 1.92 Å, 6.0